Conformers of CC(C)c1cc([C@H](Cc2cccc(Br)c2)[Si](C)(C)C)cnn1 (calculated, isolated molecules, atoms numbered as in the SMILES, hydrogens last, ±0.004 eV)

| conformer | shape | ΔE (eV) |
| --- | --- | --- |
| 1 | C1-C2-C4-C5 -103°; C5-C6-C7-C8 39°; C6-C7-C8-C9 53°; C7-C8-C9-C10 62°; C6-C7-Si16-C17 60° | 0.000 |
| 2 | C1-C2-C4-C5 60°; C5-C6-C7-C8 -128°; C6-C7-C8-C9 62°; C7-C8-C9-C10 -97°; C6-C7-Si16-C17 -172° | 0.012 |
| 3 | C1-C2-C4-C5 -116°; C5-C6-C7-C8 42°; C6-C7-C8-C9 173°; C7-C8-C9-C10 -62°; C6-C7-Si16-C17 -42° | 0.031 |
| 4 | C1-C2-C4-C5 -121°; C5-C6-C7-C8 -136°; C6-C7-C8-C9 172°; C7-C8-C9-C10 -64°; C6-C7-Si16-C17 -159° | 0.046 |